Calculated electron affinities of radicals (gas phase, 298.15 K, machine-learned potential, ±0.5 kcal/mol)

radical,anion,electron affinity (kcal/mol)
[CH2]C(=O)c1nccc(C2CC2)n1,[CH2-]C(=O)c1nccc(C2CC2)n1,45.5
[CH2]C(=O)c1nccc(Cc2ccccc2)n1,[CH2-]C(=O)c1nccc(Cc2ccccc2)n1,48.1
[CH2]C(=O)c1nccc(CO)n1,[CH2-]C(=O)c1nccc(CO)n1,51.1
CC(=O)c1nccc(C[O])n1,CC(=O)c1nccc(C[O-])n1,61.7